Relaxed molecules, computed positions (Å). Atoms in the order of the SMILES, hydrogens last

atom x y z
Cl1 -3.231 3.232 1.596
C2 -1.581 3.220 0.908
C3 -1.400 2.051 -0.012
C4 -2.112 1.942 -1.202
C5 -1.848 0.826 -1.976
N6 -0.966 -0.106 -1.616
C7 -0.333 0.087 -0.455
C8 0.651 -0.935 -0.038
C9 1.330 -0.813 1.176
C10 2.260 -1.768 1.563
C11 2.508 -2.849 0.727
Cl12 3.668 -4.042 1.203
C13 1.841 -2.993 -0.482
C14 0.913 -2.034 -0.860
N15 -0.515 1.134 0.365
H16 -1.458 4.162 0.383
H17 -0.880 3.150 1.732
H18 -2.838 2.684 -1.497
H19 -2.358 0.665 -2.917
H20 1.122 0.033 1.812
H21 2.788 -1.680 2.501
H22 2.048 -3.843 -1.114
H23 0.384 -2.125 -1.796

Bonds of each atom but hydrogen, with their lengths:
Cl1: C2 1.788
C2: Cl1 1.788, C3 1.499, H16 1.085, H17 1.084
C3: C2 1.499, C4 1.391, N15 1.329
C4: C3 1.391, C5 1.384, H18 1.079
C5: C4 1.384, N6 1.333, H19 1.082
N6: C5 1.333, C7 1.336
C7: N6 1.336, C8 1.479, N15 1.342
C8: C7 1.479, C9 1.396, C14 1.397
C9: C8 1.396, C10 1.388, H20 1.079
C10: C9 1.388, C11 1.389, H21 1.080
C11: C10 1.389, Cl12 1.731, C13 1.388
Cl12: C11 1.731
C13: C11 1.388, C14 1.387, H22 1.079
C14: C8 1.397, C13 1.387, H23 1.079
N15: C3 1.329, C7 1.342

Aromatic bonds: C3:C4, C3:N15, C4:C5, C5:N6, N6:C7, C7:N15, C8:C9, C8:C14, C9:C10, C10:C11, C11:C13, C13:C14

SMILES: ClCc1ccnc(-c2ccc(Cl)cc2)n1

atom x y z
C1 -1.209 -0.046 -2.231
S2 -0.108 1.146 -1.478
O3 1.259 0.591 -1.613
C4 -0.647 1.004 0.277
C5 -0.621 -0.355 0.896
S6 -1.863 -1.399 0.769
C7 0.575 -0.732 1.689
C8 1.936 -0.371 1.260
O9 1.290 0.338 2.314
H10 -0.997 0.009 -3.297
H11 -2.243 0.226 -2.033
H12 -0.989 -1.041 -1.853
H13 -1.660 1.404 0.274
H14 0.021 1.686 0.805
H15 0.440 -1.612 2.305
H16 2.073 0.174 0.336
H17 2.741 -1.021 1.578

Bonds of each atom but hydrogen, with their lengths:
C1: S2 1.789, H10 1.088, H11 1.087, H12 1.087
S2: C1 1.789, O3 1.482, C4 1.841
O3: S2 1.482
C4: S2 1.841, C5 1.494, H13 1.089, H14 1.091
C5: C4 1.494, S6 1.627, C7 1.484
S6: C5 1.627
C7: C5 1.484, C8 1.472, O9 1.431, H15 1.083
C8: C7 1.472, O9 1.425, H16 1.081, H17 1.082
O9: C7 1.431, C8 1.425

Double bonds: S2=O3, C5=S6

SMILES: C[S@](=O)CC(=S)[C@H]1CO1